Computed reaction energies (gas phase, 298.15 K, ±3 kJ/mol)

{"reaction": "CON1CCC(C#N)C1 + O (water) = CON1CCC(C(N)=O)C1", "type": "addition of water to the C≡N bond", "reaction_enthalpy_kj_per_mol": -78, "delta_g_kj_per_mol": -28}
{"reaction": "c1csc(C2COCO2)c1 + ClCl (chlorine) = ClC1(c2cccs2)COCO1 + Cl (hydrogen chloride)", "type": "chlorination of a saturated carbon", "reaction_enthalpy_kj_per_mol": -134, "delta_g_kj_per_mol": -131}